Distorted molecules: calculated positions (Å) and forces (kcal/mol/Å, ±0.2); atoms in the order of the SMILES, hydrogens last

OCCCC[SiH3]

Energy above the relaxed shape: 81.8 kcal/mol

atom x y z Fx Fy Fz
O1 1.259 2.468 0.435 30.0 73.7 -23.5
C2 1.834 1.316 0.948 44.8 -53.7 -68.0
C3 0.775 0.192 1.090 -56.4 172.4 3.4
C4 0.191 0.083 -0.277 -191.2 26.5 86.8
C5 -1.296 -1.006 0.074 172.5 -80.2 -98.2
Si6 -2.129 -1.534 -1.535 19.2 71.3 -18.3
H7 2.033 3.149 0.270 -58.8 -50.1 12.2
H8 2.491 1.649 1.693 13.4 -11.8 45.4
H9 2.555 0.870 0.114 -21.6 16.3 32.2
H10 -0.061 0.678 1.799 34.3 -21.9 -34.3
H11 1.046 -0.596 1.626 37.9 -86.3 34.0
H12 -0.426 1.028 -0.636 49.4 -42.7 13.1
H13 0.665 -0.461 -0.945 56.0 -47.9 -76.2
H14 -0.742 -1.961 0.568 -32.8 45.9 -25.0
H15 -1.993 -0.713 0.678 -82.1 57.5 89.4
H16 -3.058 -2.542 -1.236 -27.6 -24.1 1.7
H17 -1.157 -2.003 -2.568 -4.4 0.3 5.9
H18 -2.828 -0.158 -2.177 17.3 -45.3 19.2

N#CC/C=C/C=N\c1ccccc1

Energy above the relaxed shape: 42.9 kcal/mol

atom x y z Fx Fy Fz
N1 -1.003 -2.712 2.052 118.4 28.4 43.3
C2 0.112 -2.405 2.430 -143.0 -31.3 -61.0
C3 1.387 -1.856 2.728 47.6 31.6 38.2
C4 1.893 -0.651 1.876 -15.7 -47.9 31.4
C5 1.201 -0.124 0.874 33.7 -3.7 20.1
C6 1.807 0.975 0.172 1.6 6.1 14.2
N7 1.226 1.616 -0.750 13.5 28.9 -15.9
C8 -0.015 1.235 -1.268 -28.8 -5.3 12.5
C9 -1.260 1.791 -0.739 274.7 75.7 95.3
C10 -2.374 1.494 -1.098 -248.5 -106.4 -150.9
C11 -2.468 0.548 -2.239 -38.9 18.7 47.7
C12 -1.366 -0.060 -2.694 -5.6 -28.1 -53.5
C13 -0.121 0.298 -2.260 45.4 10.7 22.0
H14 1.341 -1.474 3.802 2.0 -11.9 -26.1
H15 2.163 -2.651 2.747 -10.6 9.9 -2.8
H16 2.861 -0.322 2.235 -0.2 5.5 -8.7
H17 0.252 -0.515 0.660 -27.1 -6.9 -13.9
H18 2.807 1.268 0.606 -22.9 1.5 -22.0
H19 -1.117 2.504 0.043 4.8 10.4 12.7
H20 -3.338 1.880 -0.778 11.2 3.6 8.7
H21 -3.442 0.239 -2.585 -2.4 2.7 -2.4
H22 -1.390 -0.787 -3.523 -8.4 8.0 13.0
H23 0.778 -0.167 -2.642 -0.9 -0.3 -2.0